Calculated geometry (gas phase, Å, at the energy minimum)

18
C5H10O2S
O 1.9490 -1.3023 -0.5557
H -1.6402 -1.0172 -0.9036
S 0.4263 -0.2211 2.1106
O 2.4114 0.4436 -1.8718
C -1.5066 1.1072 0.8352
C 1.6689 -0.1984 -0.9467
H -2.0787 1.3300 -0.0665
H -0.3711 -1.9997 -0.1560
C -0.4390 0.0615 0.5226
H -1.0593 2.0327 1.1975
C 0.5041 0.6541 -0.5226
H 1.2564 -1.1682 1.6600
H 0.9148 1.5992 -0.1638
H -2.1928 0.7342 1.5941
H -0.0601 0.8890 -1.4304
H -1.8181 -1.5748 0.7661
H 3.1382 -0.1515 -2.0960
C -1.1033 -1.2181 0.0270
SMILES: CC(C)(S)CC(=O)O

20
C5H13NS
S -1.4844 -1.5328 -0.3601
H 0.8823 -2.8659 0.2654
C 0.8763 -1.9243 0.8139
H -0.1417 2.5412 0.9474
H 1.9092 -1.6296 1.0051
N -1.5890 1.7339 -0.4081
C 0.1702 -0.8330 0.0126
H 1.0714 0.5667 1.3437
C -0.2585 1.7456 0.2027
H 0.3810 -2.0861 1.7712
H 1.9064 -0.1391 -1.0670
H -1.7933 2.6386 -0.8119
H 0.4655 1.9486 -0.5868
C 0.9257 -0.5717 -1.2842
H 0.3784 0.1138 -1.9288
H 1.0709 -1.5039 -1.8274
H -1.9519 -0.4401 -0.9770
H -0.6141 0.2404 1.7015
C 0.0868 0.4291 0.8846
H -2.2910 1.5684 0.3031
SMILES: CC(C)(S)CCN

19
C5H12OS
C -1.6560 0.3253 -0.2803
S -0.2640 -1.9599 -0.3841
H 0.6352 1.5543 0.5512
C -0.4068 -0.2803 0.3534
H -1.7942 1.3403 0.0942
H -1.5861 0.3676 -1.3658
H -2.5373 -0.2595 -0.0193
H 1.9415 1.6560 -1.3842
H -0.7646 0.5707 2.2996
H -1.4800 -1.0350 2.0744
C 1.2470 0.8183 -1.3552
H 0.8181 -2.3424 0.3062
H 1.6886 0.1497 0.6213
H 0.2608 -0.8675 2.3305
O 1.9382 -0.2681 -1.9417
C 0.8351 0.5801 0.0919
H 1.3559 -1.0333 -1.8891
C -0.6112 -0.4160 1.8578
H 0.3796 1.0996 -1.9607
SMILES: CC(C)(S)CCO

15
C4H9ClS
C -0.0823 0.1154 -0.1931
H -0.5674 -1.8005 -1.0442
H 1.6323 1.2216 -0.9301
H -2.3271 0.7544 -0.7160
Cl 0.9321 0.1076 2.3781
C -0.1338 0.8519 1.1403
C 1.3091 0.1875 -0.8107
H -1.1380 0.8337 1.5552
H 2.0218 -0.3237 -0.1658
H -1.5533 -1.3757 0.3595
H 0.1937 1.8803 1.0241
S -1.1742 1.0480 -1.3304
H 1.3134 -0.2934 -1.7876
C -0.5504 -1.3260 -0.0653
H 0.1243 -1.8811 0.5859
SMILES: CC(C)(S)CCl

25
C10H14S
C -0.1375 -0.5269 -1.0775
H 0.2324 0.6431 -3.5034
H -1.3253 -1.3760 3.3538
H 1.5518 1.5599 0.1367
H 1.0218 -1.7698 4.0370
C 1.5012 -1.1207 0.7435
H -0.5448 2.1953 -3.1596
H 2.2928 -1.0589 0.0089
C 0.1840 -0.8829 0.3473
H -1.1172 -0.9401 -1.3353
H -1.4870 0.7008 -3.0929
C -0.1895 0.9793 -1.4002
H 0.5947 -0.9874 -1.7420
H -1.8551 -0.8228 1.0121
C -0.5290 -1.2996 2.6269
H -1.2747 2.7547 -0.8418
H -2.2174 1.2588 -0.7230
H -1.0006 1.6423 0.5020
C -1.2325 1.7040 -0.5599
S 1.4485 1.7670 -1.1819
C 0.7888 -1.5223 3.0110
C 1.8032 -1.4360 2.0642
H 2.8291 -1.6191 2.3514
C -0.5118 1.1422 -2.8830
C -0.8257 -0.9848 1.3058
SMILES: CC(C)(S)Cc1ccccc1

30
C10H20
H 1.4386 0.3314 0.8280
C -2.1426 2.4838 0.7137
H -3.0725 2.1708 0.2614
H -2.2496 3.0805 1.6063
C 2.3592 -1.4558 0.1403
H -0.3199 3.5842 0.0613
H -1.7139 -0.4713 0.6765
C 0.0610 -0.5276 -0.5513
H 3.1021 -1.4369 0.9378
H -0.3159 1.5422 1.4746
C -0.3858 -1.8823 -1.1027
H -0.8354 -2.5054 -0.3291
H 2.1243 -2.5014 -0.0597
H -0.1036 0.4922 -2.4546
C 0.5614 -1.3219 1.8481
H -1.1349 -1.7325 -1.8822
C 1.1148 -0.6834 0.5756
C -0.9839 1.5310 0.6236
C -0.9918 2.7833 -0.2074
H 0.2076 -2.3361 1.6577
H -1.8836 0.3226 -0.8697
H -0.2614 -0.7540 2.2788
H 1.4676 -0.2501 -2.1917
C 0.6585 0.2883 -1.7002
H -1.1625 2.6711 -1.2677
H 1.0471 1.2433 -1.3474
H 1.3469 -1.3880 2.6014
H 0.4447 -2.4311 -1.5452
C -1.1979 0.1883 -0.0261
H 2.8214 -1.0351 -0.7502
SMILES: CC(C)C(C)(C)CC1CC1